# Calculated conformers (gas phase, atoms numbered as in the SMILES, hydrogens last, ±0.1 kcal/mol)

## CN(CNN)[C@H]1C[C@H](CN)C[C@H]1OC(F)(F)F

conformer	shape	energy above the lowest (kcal/mol)
1	C1-N2-C3-N4 147°; N2-C3-N4-N5 -47°; C3-N4-N5-H24 29°; C1-N2-C6-C7 -180°; C7-C8-C9-N10 68°	0.00
2	C1-N2-C3-N4 -155°; N2-C3-N4-N5 49°; C3-N4-N5-H24 -25°; C1-N2-C6-C7 -33°; C7-C8-C9-N10 -180°	0.36
3	C1-N2-C3-N4 -161°; N2-C3-N4-N5 71°; C3-N4-N5-H24 -50°; C1-N2-C6-C7 50°; C7-C8-C9-N10 -58°	1.66
4	C1-N2-C3-N4 154°; N2-C3-N4-N5 -68°; C3-N4-N5-H24 156°; C1-N2-C6-C7 -177°; C7-C8-C9-N10 -176°	2.74
5	C1-N2-C3-N4 77°; N2-C3-N4-N5 174°; C3-N4-N5-H24 85°; C1-N2-C6-C7 86°; C7-C8-C9-N10 -56°	2.91

## CN(CNN)[C@H]1C[C@H](CN)C[C@@H]1OC(F)(F)F

conformer	shape	energy above the lowest (kcal/mol)
1	C1-N2-C3-N4 -90°; N2-C3-N4-N5 -60°; C3-N4-N5-H24 -162°; C1-N2-C6-C7 46°; C7-C8-C9-N10 64°	0.00
2	C1-N2-C3-N4 75°; N2-C3-N4-N5 176°; C3-N4-N5-H24 86°; C1-N2-C6-C7 -68°; C7-C8-C9-N10 -57°	1.60
3	C1-N2-C3-N4 74°; N2-C3-N4-N5 176°; C3-N4-N5-H24 86°; C1-N2-C6-C7 -70°; C7-C8-C9-N10 64°	1.73
4	C1-N2-C3-N4 161°; N2-C3-N4-N5 -72°; C3-N4-N5-H24 153°; C1-N2-C6-C7 -78°; C7-C8-C9-N10 -178°	2.55
5	C1-N2-C3-N4 160°; N2-C3-N4-N5 -48°; C3-N4-N5-H24 25°; C1-N2-C6-C7 -77°; C7-C8-C9-N10 -178°	2.83

## CC#C/C=C/OCC

conformer	shape	energy above the lowest (kcal/mol)
1	C4-C5-O6-C7 0°; C5-O6-C7-C8 -180°	0.00
2	C4-C5-O6-C7 -1°; C5-O6-C7-C8 -80°	1.36
3	C4-C5-O6-C7 -174°; C5-O6-C7-C8 -178°	1.81
4	C4-C5-O6-C7 166°; C5-O6-C7-C8 -75°	2.00

## CC#C/C=C\OCC

conformer	shape	energy above the lowest (kcal/mol)
1	C4-C5-O6-C7 1°; C5-O6-C7-C8 180°	0.00
2	C4-C5-O6-C7 -179°; C5-O6-C7-C8 -180°	0.11
3	C4-C5-O6-C7 170°; C5-O6-C7-C8 174°	0.15
4	C4-C5-O6-C7 168°; C5-O6-C7-C8 -79°	0.38
5	C4-C5-O6-C7 -3°; C5-O6-C7-C8 -80°	0.39

## CS[C@H]1C[C@@H](S)CCC1=O

conformer	shape	energy above the lowest (kcal/mol)
1	C1-S2-C3-C4 172°; C4-C5-S6-H18 62°	0.00
2	C1-S2-C3-C4 171°; C4-C5-S6-H18 179°	0.43
3	C1-S2-C3-C4 -62°; C4-C5-S6-H18 63°	0.43
4	C1-S2-C3-C4 -63°; C4-C5-S6-H18 -58°	0.56
5	C1-S2-C3-C4 68°; C4-C5-S6-H18 -58°	1.10

## C[C@H](CC(F)(F)F)c1cc(O)c(NO)o1

conformer	shape	energy above the lowest (kcal/mol)
1	C1-C2-C3-C4 174°; C2-C3-C4-F5 -171°; C1-C2-C8-C9 -112°; C9-C10-O11-H23 -154°; C10-C12-N13-O14 -42°	0.00
2	C1-C2-C3-C4 70°; C2-C3-C4-F5 172°; C1-C2-C8-C9 8°; C9-C10-O11-H23 -155°; C10-C12-N13-O14 -44°	0.19
3	C1-C2-C3-C4 63°; C2-C3-C4-F5 -73°; C1-C2-C8-C9 -115°; C9-C10-O11-H23 -156°; C10-C12-N13-O14 -46°	0.45
4	C1-C2-C3-C4 -60°; C2-C3-C4-F5 -176°; C1-C2-C8-C9 0°; C9-C10-O11-H23 -157°; C10-C12-N13-O14 -42°	1.22